# Bond dissociation enthalpies of C#Cc1ccc(C(F)(F)F)o1, computed (gas phase, 298.15 K, from a machine-learned potential, ±0.5 kcal/mol)

| bond | radicals formed | bond dissociation enthalpy (kcal/mol) |
| --- | --- | --- |
| C-C | C#Cc1cc[c]o1 + F[C](F)F | 114.8 |
| C-F | C#Cc1ccc([C](F)F)o1 + fluorine atom, [F] | 116.8 |
| C-H | C#Cc1[c]cc(C(F)(F)F)o1 + hydrogen atom, [H] | 121.1 |
| C-H | C#Cc1c[c]c(C(F)(F)F)o1 + hydrogen atom, [H] | 121.3 |
| C-H | [C]#Cc1ccc(C(F)(F)F)o1 + hydrogen atom, [H] | 128.4 |
| C-C | [C]#C + FC(F)(F)c1cc[c]o1 | 146.6 |